Bond dissociation enthalpies (computed, isolated molecules, 298.15 K, ±0.02 eV):

**CNC1(NC)COCO1**

bond,radicals formed,bond dissociation enthalpy (eV)
C-N,[CH3] + CNC1([NH])COCO1,3.626
C-N,C[NH] + CN[C]1COCO1,3.677
C-H,[CH2]NC1(NC)COCO1 + [H],3.997
N-H,C[N]C1(NC)COCO1 + [H],4.180
C-H,CNC1(NC)[CH]OCO1 + [H],4.096
C-H,CNC1(NC)CO[CH]O1 + [H],4.046

**CNC1(NO)CN1**

bond,radicals formed,bond dissociation enthalpy (eV)
C-N,[CH3] + [NH]C1(NO)CN1,3.430
C-N,C[NH] + ON[C]1CN1,3.997
C-N,CN[C]1CN1 + [NH]O,3.269
N-O,CNC1([NH])CN1 + [OH],2.623
C-H,[CH2]NC1(NO)CN1 + [H],4.128
N-H,C[N]C1(NO)CN1 + [H],4.060
N-H,CNC1([N]O)CN1 + [H],3.464
O-H,CNC1(N[O])CN1 + [H],3.195
C-H,CNC1(NO)[CH]N1 + [H],4.521
N-H,CNC1(NO)C[N]1 + [H],4.214